Enthalpies of homolysis (computed, gas phase, 298.15 K, ±0.4 kcal/mol):

**[SiH3]CC=CC1CO1**

| bond | radicals formed | enthalpy of homolysis (kcal/mol) |
| --- | --- | --- |
| C-H | [SiH3]CC=[C]C1CO1 + hydrogen atom, [H] | 109.9 |
| C-C | [CH]=CC[SiH3] + [CH]1CO1 | 108.5 |
| C-H | [SiH3]C[C]=CC1CO1 + hydrogen atom, [H] | 108.4 |
| C-H | [SiH3]CC=CC1[CH]O1 + hydrogen atom, [H] | 103.5 |
| C-C | [CH2][SiH3] + [CH]=CC1CO1 | 100.5 |
| Si-H | [SiH2]CC=CC1CO1 + hydrogen atom, [H] | 92.9 |
| C-H | [SiH3]CC=C[C]1CO1 + hydrogen atom, [H] | 92.7 |
| C-H | [SiH3][CH]C=CC1CO1 + hydrogen atom, [H] | 85.6 |
| C-Si | [SiH3] + [CH2]C=CC1CO1 | 71.6 |

**[SiH3]CC=CS**

| bond | radicals formed | enthalpy of homolysis (kcal/mol) |
| --- | --- | --- |
| C-H | [SiH3]C[C]=CS + hydrogen atom, [H] | 108.2 |
| C-H | [SiH3]CC=[C]S + hydrogen atom, [H] | 105.2 |
| C-C | [CH2][SiH3] + [CH]=CS | 99.9 |
| Si-H | [SiH2]CC=CS + hydrogen atom, [H] | 92.8 |
| C-S | [CH]=CC[SiH3] + sulfanyl radical, [SH] | 87.7 |
| C-H | [SiH3][CH]C=CS + hydrogen atom, [H] | 83.2 |
| S-H | [SiH3]CC=C[S] + hydrogen atom, [H] | 78.5 |
| C-Si | [SiH3] + [CH2]C=CS | 70.3 |